## Conformers, computed (isolated molecules, atoms numbered as in the SMILES, hydrogens last, machine-learned potential, ±0.4 kJ/mol)

### C/N=C\C=C/C(C)C

conformer: shape | energy above the lowest (kJ/mol)
1: N2-C3-C4-C5 180°; C4-C5-C6-C7 -120° | 0.0
2: N2-C3-C4-C5 62°; C4-C5-C6-C7 114° | 7.3
3: N2-C3-C4-C5 179°; C4-C5-C6-C7 64° | 13.3

### CC(=O)CC(=O)C[C@@H](N)O

1: C1-C2-C4-C5 74°; C2-C4-C5-O6 1°; C4-C5-C7-C8 -171°; C5-C7-C8-N9 178°; C7-C8-N9-H19 67°; hydrogen bond O10-H···O6 2.08 Å | 0.0
2: C1-C2-C4-C5 91°; C2-C4-C5-O6 -67°; C4-C5-C7-C8 -50°; C5-C7-C8-N9 -177°; C7-C8-N9-H19 62°; hydrogen bond O10-H···O3 1.96 Å | 1.3
3: C1-C2-C4-C5 -173°; C2-C4-C5-O6 113°; C4-C5-C7-C8 -102°; C5-C7-C8-N9 -62°; C7-C8-N9-H19 -88°; hydrogen bond N9-H···O6 2.25 Å | 2.8
4: C1-C2-C4-C5 153°; C2-C4-C5-O6 -119°; C4-C5-C7-C8 39°; C5-C7-C8-N9 57°; C7-C8-N9-H19 59° | 7.3

### C#Cc1nncc(C(=O)Oc2cc(N)cc(NC)c2)c1C(F)F

1: C6-C7-C8-O9 47°; C7-C8-O10-C11 -179°; C8-O10-C11-C12 83°; C12-C13-N14-H27 -156°; C15-C16-N17-C18 -16° | 0.0
2: C6-C7-C8-O9 46°; C7-C8-O10-C11 -177°; C8-O10-C11-C12 63°; C12-C13-N14-H27 -26°; C15-C16-N17-C18 16° | 0.2
3: C6-C7-C8-O9 154°; C7-C8-O10-C11 178°; C8-O10-C11-C12 116°; C12-C13-N14-H27 -27°; C15-C16-N17-C18 -165° | 0.3
4: C6-C7-C8-O9 47°; C7-C8-O10-C11 -178°; C8-O10-C11-C12 65°; C12-C13-N14-H27 -27°; C15-C16-N17-C18 -165° | 0.3
5: C6-C7-C8-O9 47°; C7-C8-O10-C11 -178°; C8-O10-C11-C12 -117°; C12-C13-N14-H27 -26°; C15-C16-N17-C18 -16° | 0.9